**Conformers, computed (isolated molecules, atoms numbered as in the SMILES, hydrogens last, ±0.1 kcal/mol)**

CNCC(=O)c1c(C)sc(/C=N/c2ccc3cn[nH]c3c2)c1Br

{"conformer": "1", "shape": "C1-N2-C3-C4 -70°; N2-C3-C4-O5 -19°; C3-C4-C6-C7 -150°; S9-C10-C11-N12 1°; C11-N12-C13-C14 36°", "energy_above_the_lowest_kcal_per_mol": 0.00}
{"conformer": "2", "shape": "C1-N2-C3-C4 70°; N2-C3-C4-O5 20°; C3-C4-C6-C7 152°; S9-C10-C11-N12 -2°; C11-N12-C13-C14 138°", "energy_above_the_lowest_kcal_per_mol": 0.02}
{"conformer": "3", "shape": "C1-N2-C3-C4 -160°; N2-C3-C4-O5 22°; C3-C4-C6-C7 153°; S9-C10-C11-N12 -2°; C11-N12-C13-C14 138°", "energy_above_the_lowest_kcal_per_mol": 0.18}
{"conformer": "4", "shape": "C1-N2-C3-C4 -72°; N2-C3-C4-O5 -22°; C3-C4-C6-C7 127°; S9-C10-C11-N12 0°; C11-N12-C13-C14 -35°", "energy_above_the_lowest_kcal_per_mol": 0.38}
{"conformer": "5", "shape": "C1-N2-C3-C4 -73°; N2-C3-C4-O5 140°; C3-C4-C6-C7 137°; S9-C10-C11-N12 -2°; C11-N12-C13-C14 -36°", "energy_above_the_lowest_kcal_per_mol": 0.77}

CNCC(=O)c1c(C)sc(/C=N\c2ccc3cn[nH]c3c2)c1Br

{"conformer": "1", "shape": "C1-N2-C3-C4 69°; N2-C3-C4-O5 22°; C3-C4-C6-C7 148°; S9-C10-C11-N12 -3°; C11-N12-C13-C14 94°", "energy_above_the_lowest_kcal_per_mol": 0.00}
{"conformer": "2", "shape": "C1-N2-C3-C4 69°; N2-C3-C4-O5 23°; C3-C4-C6-C7 149°; S9-C10-C11-N12 0°; C11-N12-C13-C14 -93°", "energy_above_the_lowest_kcal_per_mol": 0.01}
{"conformer": "3", "shape": "C1-N2-C3-C4 70°; N2-C3-C4-O5 21°; C3-C4-C6-C7 151°; S9-C10-C11-N12 4°; C11-N12-C13-C14 89°", "energy_above_the_lowest_kcal_per_mol": 0.03}
{"conformer": "4", "shape": "C1-N2-C3-C4 73°; N2-C3-C4-O5 19°; C3-C4-C6-C7 -125°; S9-C10-C11-N12 1°; C11-N12-C13-C14 92°", "energy_above_the_lowest_kcal_per_mol": 0.28}

CNCC(=O)c1cccc(N(CC(=O)n2cnnc2)C(C)=O)c1

{"conformer": "1", "shape": "C1-N2-C3-C4 176°; N2-C3-C4-O5 117°; C3-C4-C6-C7 -177°; C9-C10-N11-C12 70°; C10-N11-C12-C13 51°", "energy_above_the_lowest_kcal_per_mol": 0.00}
{"conformer": "2", "shape": "C1-N2-C3-C4 -74°; N2-C3-C4-O5 -11°; C3-C4-C6-C7 -177°; C9-C10-N11-C12 109°; C10-N11-C12-C13 -54°", "energy_above_the_lowest_kcal_per_mol": 2.63}
{"conformer": "3", "shape": "C1-N2-C3-C4 -73°; N2-C3-C4-O5 -10°; C3-C4-C6-C7 4°; C9-C10-N11-C12 101°; C10-N11-C12-C13 -87°", "energy_above_the_lowest_kcal_per_mol": 3.11}
{"conformer": "4", "shape": "C1-N2-C3-C4 -179°; N2-C3-C4-O5 110°; C3-C4-C6-C7 4°; C9-C10-N11-C12 61°; C10-N11-C12-C13 -103°", "energy_above_the_lowest_kcal_per_mol": 4.62}
{"conformer": "5", "shape": "C1-N2-C3-C4 -179°; N2-C3-C4-O5 113°; C3-C4-C6-C7 1°; C9-C10-N11-C12 78°; C10-N11-C12-C13 88°", "energy_above_the_lowest_kcal_per_mol": 5.09}

CNCC(=O)c1ccncc1O[C@@H](C)F

{"conformer": "1", "shape": "C1-N2-C3-C4 70°; N2-C3-C4-O5 19°; C3-C4-C6-C7 155°; C10-C11-O12-C13 14°; C11-O12-C13-C14 166°", "energy_above_the_lowest_kcal_per_mol": 0.00}
{"conformer": "2", "shape": "C1-N2-C3-C4 160°; N2-C3-C4-O5 -18°; C3-C4-C6-C7 -160°; C10-C11-O12-C13 18°; C11-O12-C13-C14 165°", "energy_above_the_lowest_kcal_per_mol": 0.36}
{"conformer": "3", "shape": "C1-N2-C3-C4 -58°; N2-C3-C4-O5 133°; C3-C4-C6-C7 149°; C10-C11-O12-C13 13°; C11-O12-C13-C14 166°", "energy_above_the_lowest_kcal_per_mol": 0.54}
{"conformer": "4", "shape": "C1-N2-C3-C4 178°; N2-C3-C4-O5 -75°; C3-C4-C6-C7 156°; C10-C11-O12-C13 36°; C11-O12-C13-C14 158°", "energy_above_the_lowest_kcal_per_mol": 1.94}